Computed reaction enthalpies from bond strengths (gas phase, 298.15 K, bond dissociation enthalpies in kcal/mol, ±0.5 kcal/mol)

CCOC(=O)C(O)C#N + hydrogen bromide (Br) -> CCOC(=O)C(O)Br + hydrogen cyanide (C#N); broken C-C in CCOC(=O)C(O)C#N 98.9, Br-H in hydrogen bromide (Br) 87.2; formed C-Br in CCOC(=O)C(O)Br 56.0, C-H in hydrogen cyanide (C#N) 126.3; ΔH 186.1 - 182.3 = 3.8 kcal/mol

ON1CC1C(F)F + ammonia (N) -> hydroxylamine (NO) + FC(F)C1CN1; broken O-N in ON1CC1C(F)F 61.2, N-H in ammonia (N) 107.2; formed O-N in hydroxylamine (NO) 63.6, N-H in FC(F)C1CN1 96.4; ΔH 168.4 - 160.0 = 8.4 kcal/mol

FC(F)CS + methane (C) -> fluoromethane (CF) + FCCS; broken F-C in FC(F)CS 119.9, C-H in methane (C) 104.7; formed F-C in fluoromethane (CF) 110.3, C-H in FCCS 98.6; ΔH 224.6 - 208.9 = 15.7 kcal/mol